## Isomers, calculated (gas phase, 298.15 K, machine-learned potential, ±0.8 kcal/mol)

### C6H13N2O2P

isomer,relative enthalpy (kcal/mol)
CC(=O)NC/C(=N\O)P(C)C,0.0
CP(C)/C=N/OC(=O)CCN,11.7
CP(C)CC(=O)O/N=C/CN,10.2

### C13H13N5

isomer,relative enthalpy (kcal/mol)
Nc1ccc2[nH]cc(NCc3ncccn3)c2c1,0.0
C(=C\N1CCc2ncnnc2C1)/c1ccncc1,37.4

### C15H15N3O3S

isomer,relative enthalpy (kcal/mol)
CS(=O)(=O)c1cc2c([C@H](N)Oc3ccccc3)c[nH]c2cn1,0.0
C#Cc1cnc(C(C)=O)c(OCC)c1COc1snnc1C,73.3